## Conformers, calculated (isolated molecules, atoms numbered as in the SMILES, hydrogens last, from a machine-learned potential, ±0.004 eV)

### CC(C)(C)c1nc(F)ccc1OCNO

| conformer | shape | ΔE (eV) |
| --- | --- | --- |
| 1 | C1-C2-C5-N6 120°; C10-C11-O12-C13 16°; C11-O12-C13-N14 169°; O12-C13-N14-O15 -62°; C13-N14-O15-H30 -126° | 0.000 |
| 2 | C1-C2-C5-N6 -1°; C10-C11-O12-C13 -20°; C11-O12-C13-N14 -65°; O12-C13-N14-O15 -58°; C13-N14-O15-H30 -126° | 0.020 |
| 3 | C1-C2-C5-N6 0°; C10-C11-O12-C13 -12°; C11-O12-C13-N14 -174°; O12-C13-N14-O15 82°; C13-N14-O15-H30 -116° | 0.060 |
| 4 | C1-C2-C5-N6 5°; C10-C11-O12-C13 -47°; C11-O12-C13-N14 -83°; O12-C13-N14-O15 64°; C13-N14-O15-H30 126° | 0.060 |

### CSc1ccc(SC)[nH]1

| conformer | shape | ΔE (eV) |
| --- | --- | --- |
| 1 | C1-S2-C3-C4 89°; C5-C6-S7-C8 89° | 0.000 |
| 2 | C1-S2-C3-C4 -92°; C5-C6-S7-C8 -3° | 0.073 |

### COC(=O)[C@H]1C[C@H]([N+](=O)[O-])C(=O)O1

| conformer | shape | ΔE (eV) |
| --- | --- | --- |
| 1 | C1-O2-C3-O4 0°; O2-C3-C5-C6 105°; C6-C7-N8-O9 -45° | 0.000 |
| 2 | C1-O2-C3-O4 2°; O2-C3-C5-C6 -78°; C6-C7-N8-O9 138° | 0.022 |
| 3 | C1-O2-C3-O4 -3°; O2-C3-C5-C6 158°; C6-C7-N8-O9 136° | 0.046 |
| 4 | C1-O2-C3-O4 1°; O2-C3-C5-C6 93°; C6-C7-N8-O9 139° | 0.054 |

### CC#C/C=C/C=C/c1ccccc1

| conformer | shape | ΔE (eV) |
| --- | --- | --- |
| 1 | C4-C5-C6-C7 180°; C6-C7-C8-C9 0° | 0.000 |
| 2 | C4-C5-C6-C7 -29°; C6-C7-C8-C9 -13° | 0.148 |

### CC#C/C=C\C=C\c1ccccc1

| conformer | shape | ΔE (eV) |
| --- | --- | --- |
| 1 | C4-C5-C6-C7 180°; C6-C7-C8-C9 2° | 0.000 |
| 2 | C4-C5-C6-C7 7°; C6-C7-C8-C9 7° | 0.153 |
| 3 | C4-C5-C6-C7 12°; C6-C7-C8-C9 -166° | 0.153 |
| 4 | C4-C5-C6-C7 -9°; C6-C7-C8-C9 -5° | 0.155 |

### C=C[C@H](C[C@@H](C=C)[N+](=O)[O-])C1CCC1

| conformer | shape | ΔE (eV) |
| --- | --- | --- |
| 1 | C1-C2-C3-C4 -121°; C2-C3-C4-C5 69°; C3-C4-C5-C6 172°; C4-C5-C6-C7 -123°; C4-C5-N8-O9 -50° | 0.000 |
| 2 | C1-C2-C3-C4 -119°; C2-C3-C4-C5 168°; C3-C4-C5-C6 -180°; C4-C5-C6-C7 -123°; C4-C5-N8-O9 -59° | 0.003 |
| 3 | C1-C2-C3-C4 -109°; C2-C3-C4-C5 -48°; C3-C4-C5-C6 177°; C4-C5-C6-C7 -121°; C4-C5-N8-O9 -61° | 0.021 |
| 4 | C1-C2-C3-C4 -120°; C2-C3-C4-C5 66°; C3-C4-C5-C6 67°; C4-C5-C6-C7 -123°; C4-C5-N8-O9 -67° | 0.041 |
| 5 | C1-C2-C3-C4 -120°; C2-C3-C4-C5 65°; C3-C4-C5-C6 169°; C4-C5-C6-C7 -123°; C4-C5-N8-O9 135° | 0.052 |